# Geometry and vibrations (calculated, isolated molecules, Å, at the energy minimum)

## CP(C)C[C@H](N=O)c1cccs1, C8H12NOPS

Harmonic vibrations (cm^-1): 29, 57, 63, 73, 103, 156, 177, 204, 227, 241, 254, 292, 328, 350, 429, 472, 539, 600, 642, 678, 700, 715, 724, 738, 765, 810, 838, 847, 873, 900, 917, 933, 958, 970, 1040, 1063, 1098, 1144, 1215, 1224, 1264, 1297, 1317, 1333, 1340, 1404, 1454, 1466, 1468, 1477, 1480, 1483, 1574, 1596, 3021, 3025, 3026, 3068, 3083, 3112, 3114, 3129, 3131, 3213, 3228, 3255
Zero-point energy: 116.9 kcal/mol
Entropy at 298.15 K (vibrations below 60 cm^-1 counted as 60): 490.4 J/(mol K)
Rotational constants (GHz): 0.873, 0.590, 0.419

24
CP(C)C[C@H](N=O)c1cccs1 C8H12NOPS
H -1.52 -1.66 0.68
C -1.20 0.71 1.92
C 1.88 0.59 -0.13
H 1.77 1.00 -1.13
C -1.31 2.87 1.10
C -1.14 2.10 2.21
N -2.64 -0.94 -0.96
H 3.47 -1.75 -1.12
H -1.33 3.95 1.03
C -0.22 -1.14 -0.98
C -1.43 -0.88 -0.07
O -3.29 -1.93 -0.80
H -0.19 -0.40 -1.78
H -1.07 -0.07 2.65
H -0.34 -2.13 -1.43
H -0.99 2.51 3.20
P 1.38 -1.17 -0.05
H 2.92 0.67 0.18
H 1.28 1.19 0.57
C -1.40 0.46 0.59
S -1.54 1.92 -0.31
H 2.19 -2.85 -1.61
C 2.43 -1.81 -1.42
H 2.29 -1.23 -2.34

## CC(=O)N[C@H]1C[C@H]2CS[C@]2(C)N(C)C1, C10H18N2OS

Harmonic vibrations (cm^-1): 31, 42, 63, 76, 139, 189, 210, 226, 243, 256, 282, 298, 308, 323, 362, 412, 419, 442, 460, 475, 516, 538, 555, 633, 646, 669, 695, 834, 875, 891, 911, 939, 953, 996, 1012, 1024, 1035, 1058, 1062, 1109, 1119, 1139, 1147, 1152, 1183, 1198, 1204, 1225, 1248, 1260, 1281, 1294, 1314, 1333, 1350, 1398, 1404, 1409, 1416, 1441, 1456, 1480, 1484, 1489, 1495, 1496, 1501, 1510, 1516, 1523, 1545, 1747, 2905, 2965, 3036, 3043, 3048, 3057, 3072, 3076, 3082, 3087, 3103, 3115, 3122, 3131, 3143, 3147, 3154, 3638
Zero-point energy: 174.3 kcal/mol
Entropy at 298.15 K (vibrations below 60 cm^-1 counted as 60): 502.8 J/(mol K)
Rotational constants (GHz): 1.268, 0.339, 0.299

32
CC(=O)N[C@H]1C[C@H]2CS[C@]2(C)N(C)C1 C10H18N2OS
C -0.28 -0.13 -1.29
S 0.84 -3.57 -0.05
C -1.84 4.11 -0.88
H -1.11 -1.89 -0.46
H -1.94 4.37 -1.93
H 1.90 -0.86 2.74
H 0.35 -1.13 3.55
C -1.95 2.61 -0.76
H 0.68 0.31 -1.57
H -2.67 4.56 -0.34
H 0.88 0.80 1.27
H -0.08 2.53 0.07
H 2.94 -1.64 0.75
H -0.41 -3.36 -2.20
C 2.25 -1.22 0.02
H 1.22 -2.62 -2.29
H 1.19 -2.48 2.79
C -0.84 0.55 -0.02
H 2.59 -1.53 -0.97
C -0.15 -1.58 -0.88
C 0.83 -1.74 0.28
N -0.90 1.99 -0.14
N 0.21 -1.21 1.47
H -0.64 0.57 2.12
H 2.30 -0.14 0.08
H -1.86 0.20 0.10
C -0.06 0.22 1.27
C 0.34 -2.80 -1.66
O -2.91 1.99 -1.17
H -0.90 4.50 -0.49
H -0.98 0.03 -2.10
C 0.96 -1.42 2.70